Relaxed molecules, calculated positions (Å). Atoms in the order of the SMILES, hydrogens last

# O=C(O)[C@@H](Br)Nc1ccncc1

atom  x (Å)   y (Å)   z (Å)
O1    -3.330  -0.141  1.002
C2    -2.474  0.421   1.630
O3    -2.696  1.210   2.683
C4    -1.004  0.314   1.308
Br5   -0.331  -1.075  2.624
N6    -0.845  -0.035  -0.025
C7    0.391   -0.144  -0.643
C8    0.465   -0.669  -1.935
C9    1.700   -0.742  -2.554
N10   2.848   -0.339  -1.998
C11   2.758   0.154   -0.762
C12   1.577   0.270   -0.041
H13   -3.647  1.191   2.855
H14   -0.448  1.198   1.597
H15   -1.600  -0.592  -0.397
H16   -0.426  -1.007  -2.446
H17   1.774   -1.145  -3.556
H18   3.688   0.472   -0.309
H19   1.601   0.657   0.967

# CC(=O)NN[C@@H](N)C(=O)O

atom  x (Å)   y (Å)   z (Å)
C1    -1.337  -1.314  -2.452
C2    -0.539  -0.247  -1.753
O3    0.512   0.198   -2.191
N4    -1.083  0.228   -0.600
N5    -0.341  1.112   0.199
C6    0.736   0.415   0.911
N7    1.688   1.342   1.478
C8    0.123   -0.443  2.025
O9    -0.951  -0.975  1.941
O10   0.913   -0.585  3.091
H11   -2.317  -1.464  -2.005
H12   -1.449  -1.037  -3.497
H13   -0.777  -2.245  -2.408
H14   -1.791  -0.281  -0.099
H15   0.106   1.742   -0.460
H16   1.280   -0.265  0.247
H17   2.351   1.656   0.784
H18   1.207   2.152   1.850
H19   1.670   0.008   2.941

# N#C[C@@](O)(CC1CCC1)c1cccs1

atom  x (Å)   y (Å)   z (Å)
N1    -3.503  -0.041  0.024
C2    -2.496  -0.390  -0.426
C3    -1.204  -0.836  -1.003
O4    -1.444  -1.621  -2.161
C5    -0.425  0.389   -1.491
C6    -0.084  1.398   -0.416
C7    1.098   1.148   0.553
C8    1.428   2.653   0.459
C9    0.634   2.691   -0.864
C10   -0.461  -1.621  0.048
C11   -0.741  -1.751  1.380
C12   0.233   -2.526  2.068
C13   1.222   -2.968  1.239
S14   0.983   -2.454  -0.376
H15   -1.835  -2.455  -1.883
H16   0.487   0.014   -1.961
H17   -1.027  0.860   -2.271
H18   -0.977  1.663   0.155
H19   1.868   0.545   0.068
H20   0.883   0.724   1.531
H21   0.917   3.216   1.238
H22   2.474   2.946   0.434
H23   1.286   2.489   -1.716
H24   0.022   3.563   -1.082
H25   -1.605  -1.303  1.845
H26   0.195   -2.748  3.122
H27   2.071   -3.586  1.484

# O=C(O)CC#CCc1ccco1

atom  x (Å)   y (Å)   z (Å)
O1    -1.865  1.592   0.999
C2    -1.234  2.587   1.221
O3    -1.765  3.685   1.794
C4    0.229   2.817   0.916
C5    0.876   1.636   0.367
C6    1.364   0.631   -0.082
C7    1.872   -0.627  -0.622
C8    0.772   -1.626  -0.749
C9    -0.553  -1.593  -0.469
C10   -1.061  -2.888  -0.823
C11   -0.004  -3.596  -1.287
O12   1.130   -2.841  -1.250
H13   -2.695  3.485   1.960
H14   0.712   3.144   1.837
H15   0.289   3.661   0.226
H16   2.655   -1.021  0.028
H17   2.330   -0.455  -1.598
H18   -1.091  -0.753  -0.064
H19   -2.074  -3.239  -0.743
H20   0.111   -4.595  -1.664

# [N-]=[N+]=NCCCCCO

atom  x (Å)   y (Å)   z (Å)
N1    0.401   2.643   0.934
N2    -0.289  2.345   0.079
N3    -1.103  2.111   -0.808
C4    -0.689  1.059   -1.762
C5    -1.167  -0.322  -1.330
C6    -0.691  -0.746  0.056
C7    0.822   -0.827  0.206
C8    1.250   -1.155  1.627
O9    0.769   -0.217  2.576
H10   -1.143  1.330   -2.711
H11   0.395   1.083   -1.890
H12   -2.258  -0.330  -1.353
H13   -0.825  -1.037  -2.084
H14   -1.119  -1.724  0.287
H15   -1.092  -0.062  0.804
H16   1.228   -1.587  -0.467
H17   1.293   0.118   -0.081
H18   0.834   -2.115  1.932
H19   2.340   -1.233  1.679
H20   1.041   0.664   2.305

# CC(C)(C)CN=[N+]=[N-]

atom  x (Å)   y (Å)   z (Å)
C1    1.062   1.275   0.803
C2    -0.026  0.335   0.292
C3    -1.125  1.140   -0.393
C4    -0.609  -0.459  1.457
C5    0.624   -0.613  -0.710
N6    -0.385  -1.554  -1.237
N7    0.064   -2.369  -2.042
N8    0.373   -3.165  -2.792
H9    1.862   0.721   1.297
H10   1.500   1.852   -0.014
H11   0.644   1.978   1.524
H12   -1.577  1.837   0.313
H13   -1.906  0.486   -0.777
H14   -0.722  1.718   -1.227
H15   -1.050  0.217   2.189
H16   -1.381  -1.146  1.113
H17   0.166   -1.041  1.958
H18   1.056   -0.041  -1.535
H19   1.426   -1.174  -0.221